Geometry (computed, isolated molecules, Å, at the energy minimum)

17
C4H10N2O
H 0.097 1.479 1.208
O -1.266 -1.913 -0.732
H 0.270 -1.040 0.788
H 3.024 -0.896 -1.476
C 0.115 -0.283 0.018
H 2.064 0.557 0.088
H -1.639 -0.077 2.170
H -2.606 0.114 0.713
C -0.606 0.945 0.566
C 1.426 0.082 -0.656
N 2.099 -1.120 -1.137
H -2.320 1.497 1.762
C -1.866 0.599 1.346
H 1.593 -1.518 -1.919
N -0.760 -0.858 -1.034
H 1.220 0.822 -1.438
H -0.845 1.611 -0.266

Structure: CC[C@H](CN)N=O

35
C11H18N4O2
H -1.968 1.616 -2.362
O -2.025 -1.031 -0.285
C 3.065 -1.189 -0.489
H 2.506 -2.825 0.848
H 0.204 -2.313 0.528
H -3.355 0.020 3.839
H -2.613 -1.837 2.245
H 0.469 -0.746 1.288
C 0.837 -1.428 0.524
H 1.433 1.673 -0.247
N -3.078 1.317 2.177
H 2.689 -1.273 1.647
H 0.636 -1.428 -1.644
H 4.068 -0.833 -0.261
C -1.485 -0.156 -1.291
H 4.150 1.492 0.233
C -2.470 1.940 -0.264
N 3.391 1.889 -0.302
C 2.331 -1.756 0.742
N 2.237 1.081 -0.095
C 0.778 -0.707 -0.831
C -2.448 -0.311 0.779
H -3.361 0.694 -1.791
H -1.430 -0.797 -2.174
C -2.679 1.023 0.887
C 2.156 -0.071 -0.982
H 2.358 0.207 -2.027
C -2.370 1.060 -1.517
H -3.296 2.642 -0.368
H 3.158 -1.947 -1.269
C -3.081 0.172 2.810
O -0.222 0.298 -0.935
H 3.670 1.869 -1.281
H -1.557 2.524 -0.135
N -2.697 -0.868 2.001

Structure: NN[C@H]1CCC[C@H]1O[C@@H]1CCc2nc[nH]c2O1